Bond dissociation enthalpy by substituent (computed, isolated molecules, 298.15 K, ±2 kJ/mol):

| substituent | molecule | product | bond dissociation enthalpy (kJ/mol) |
| --- | --- | --- | --- |
| phenyl | COCC(C=O)Cc1ccccc1 | COC[CH]C=O + [CH2]c1ccccc1 | 292 |
| 4-fluorophenyl | COCC(C=O)Cc1ccc(F)cc1 | COC[CH]C=O + [CH2]c1ccc(F)cc1 | 292 |
| ethynyl | C#CCC(C=O)COC | C#C[CH2] + COC[CH]C=O | 295 |
| carboxy | COCC(C=O)CC(=O)O | COC[CH]C=O + [CH2]C(=O)O | 328 |
| H | COCC(C)C=O | COC[CH]C=O + [CH3] | 339 |
| methoxymethyl | COCCC(C=O)COC | [CH2]COC + COC[CH]C=O | 343 |

| substituent | molecule | product | bond dissociation enthalpy (kJ/mol) |
| --- | --- | --- | --- |
| bromo | N#CC(N)CBr | N#C[C](N)CBr + [H] | 338 |
| dihydroxyboryl | N#CC(N)CB(O)O | N#C[C](N)CB(O)O + [H] | 341 |
| trifluoromethoxy | N#CC(N)COC(F)(F)F | N#C[C](N)COC(F)(F)F + [H] | 346 |
| cyclopropyl | N#CC(N)CC1CC1 | N#C[C](N)CC1CC1 + [H] | 347 |
| ethynyl | C#CCC(N)C#N | C#CC[C](N)C#N + [H] | 348 |
| phenyl | N#CC(N)Cc1ccccc1 | N#C[C](N)Cc1ccccc1 + [H] | 348 |
| cyanomethyl | N#CCCC(N)C#N | N#CCC[C](N)C#N + [H] | 348 |
| hydroxymethyl | N#CC(N)CCO | N#C[C](N)CCO + [H] | 349 |